## Conformers (computed, isolated molecules, atoms numbered as in the SMILES, hydrogens last, ±0.004 eV)

### CS(=O)(=O)[C@H]1CC[C@H](O)CC1

| conformer | shape | relative energy (eV) |
| --- | --- | --- |
| 1 | C1-S2-C5-C6 62°; C7-C8-O9-H21 179°; S2 on C5 equatorial; O9 on C8 equatorial | 0.000 |
| 2 | C1-S2-C5-C6 -66°; C7-C8-O9-H21 57°; S2 on C5 equatorial; O9 on C8 equatorial | 0.022 |
| 3 | C1-S2-C5-C6 62°; C7-C8-O9-H21 -64°; S2 on C5 equatorial; O9 on C8 equatorial | 0.023 |
| 4 | C1-S2-C5-C6 -64°; C7-C8-O9-H21 -62°; S2 on C5 equatorial; O9 on C8 equatorial | 0.033 |
| 5 | C1-S2-C5-C6 58°; C7-C8-O9-H21 178° | 0.195 |

### CSC[C@@H](N)CS(C)(=O)=O

| conformer | shape | relative energy (eV) |
| --- | --- | --- |
| 1 | C1-S2-C3-C4 72°; S2-C3-C4-N5 59°; C3-C4-N5-H17 56°; C3-C4-C6-S7 158°; C4-C6-S7-C8 74° | 0.000 |
| 2 | C1-S2-C3-C4 -60°; S2-C3-C4-N5 176°; C3-C4-N5-H17 -178°; C3-C4-C6-S7 158°; C4-C6-S7-C8 179° | 0.009 |
| 3 | C1-S2-C3-C4 -76°; S2-C3-C4-N5 167°; C3-C4-N5-H17 179°; C3-C4-C6-S7 163°; C4-C6-S7-C8 -75°; hydrogen bond N5-H···O9 2.24 Å | 0.023 |
| 4 | C1-S2-C3-C4 81°; S2-C3-C4-N5 -70°; C3-C4-N5-H17 180°; C3-C4-C6-S7 159°; C4-C6-S7-C8 174°; hydrogen bond N5-H···O10 2.20 Å | 0.027 |
| 5 | C1-S2-C3-C4 98°; S2-C3-C4-N5 -60°; C3-C4-N5-H17 66°; C3-C4-C6-S7 162°; C4-C6-S7-C8 176°; hydrogen bond N5-H···O10 2.28 Å | 0.035 |

### C[C@@H](C[C@H](C)[C@@H](N)Nc1ncno1)Oc1c(O)cccc1C#N

| conformer | shape | relative energy (eV) |
| --- | --- | --- |
| 1 | C1-C2-C3-C4 57°; C2-C3-C4-C5 -99°; C3-C4-C6-N7 -60°; C4-C6-N7-H35 83°; C4-C6-N8-C9 172°; hydrogen bond O17-H···N7 2.01 Å | 0.000 |
| 2 | C1-C2-C3-C4 175°; C2-C3-C4-C5 45°; C3-C4-C6-N7 -170°; C4-C6-N7-H35 67°; C4-C6-N8-C9 -66°; hydrogen bond N8-H···N23 2.15 Å | 0.038 |
| 3 | C1-C2-C3-C4 49°; C2-C3-C4-C5 -177°; C3-C4-C6-N7 -87°; C4-C6-N7-H35 -163°; C4-C6-N8-C9 153° | 0.057 |
| 4 | C1-C2-C3-C4 -65°; C2-C3-C4-C5 -138°; C3-C4-C6-N7 69°; C4-C6-N7-H35 -170°; C4-C6-N8-C9 174° | 0.113 |
| 5 | C1-C2-C3-C4 44°; C2-C3-C4-C5 -180°; C3-C4-C6-N7 61°; C4-C6-N7-H35 179°; C4-C6-N8-C9 67° | 0.120 |